Conformers of C=C[C@@H](CCl)N/C=C/CC (computed, isolated molecules, atoms numbered as in the SMILES, hydrogens last, ±0.4 kJ/mol):

conformer: shape | ΔE (kJ/mol)
1: C1-C2-C3-C4 99°; C2-C3-C4-Cl5 -179°; C2-C3-N6-C7 78°; C3-N6-C7-C8 -13°; C7-C8-C9-C10 117° | 0.0
2: C1-C2-C3-C4 113°; C2-C3-C4-Cl5 -178°; C2-C3-N6-C7 66°; C3-N6-C7-C8 142°; C7-C8-C9-C10 122° | 1.4
3: C1-C2-C3-C4 113°; C2-C3-C4-Cl5 65°; C2-C3-N6-C7 66°; C3-N6-C7-C8 17°; C7-C8-C9-C10 120° | 2.1
4: C1-C2-C3-C4 119°; C2-C3-C4-Cl5 -75°; C2-C3-N6-C7 155°; C3-N6-C7-C8 12°; C7-C8-C9-C10 -115° | 3.1
5: C1-C2-C3-C4 -141°; C2-C3-C4-Cl5 63°; C2-C3-N6-C7 168°; C3-N6-C7-C8 -18°; C7-C8-C9-C10 -3° | 4.5